## Electron affinities of radicals (computed, isolated molecules, 298.15 K, ±0.4 kcal/mol)

{"radical": "C=C=C[CH]C(C)=O", "anion": "C=C=C[CH-]C(C)=O", "electron_affinity_kcal_per_mol": 42.3}
{"radical": "[CH2]C(=O)CC=C=C", "anion": "C=C=CCC([CH2-])=O", "electron_affinity_kcal_per_mol": 47.1}